## Effects of one substituent, calculated (isolated molecules, 298.15 K, machine-learned potential, ±3 kJ/mol)

### Addition of methanol to the carbonyl group with CO

{"substituent": "nitro", "molecule": "O=C(CC(O)CO)C[N+](=O)[O-]", "product": "COC(O)(CC(O)CO)C[N+](=O)[O-]", "reaction_enthalpy_kj_per_mol": -54}
{"substituent": "acetoxy", "molecule": "CC(=O)OCC(=O)CC(O)CO", "product": "COC(O)(COC(C)=O)CC(O)CO", "reaction_enthalpy_kj_per_mol": -37}
{"substituent": "4-nitrophenyl", "molecule": "O=C(Cc1ccc([N+](=O)[O-])cc1)CC(O)CO", "product": "COC(O)(Cc1ccc([N+](=O)[O-])cc1)CC(O)CO", "reaction_enthalpy_kj_per_mol": -33}
{"substituent": "H", "molecule": "CC(=O)CC(O)CO", "product": "COC(C)(O)CC(O)CO", "reaction_enthalpy_kj_per_mol": -31}
{"substituent": "isopropenyl", "molecule": "C=C(C)CC(=O)CC(O)CO", "product": "C=C(C)CC(O)(CC(O)CO)OC", "reaction_enthalpy_kj_per_mol": -25}
{"substituent": "trimethylsilyl", "molecule": "C[Si](C)(C)CC(=O)CC(O)CO", "product": "COC(O)(CC(O)CO)C[Si](C)(C)C", "reaction_enthalpy_kj_per_mol": -10}

{"substituent": "trifluoromethoxy", "molecule": "O=C(COC(F)(F)F)c1ccco1", "product": "COC(O)(COC(F)(F)F)c1ccco1", "reaction_enthalpy_kj_per_mol": -35}
{"substituent": "4-methylphenyl", "molecule": "Cc1ccc(CC(=O)c2ccco2)cc1", "product": "COC(O)(Cc1ccc(C)cc1)c1ccco1", "reaction_enthalpy_kj_per_mol": -33}
{"substituent": "chloromethyl", "molecule": "O=C(CCCl)c1ccco1", "product": "COC(O)(CCCl)c1ccco1", "reaction_enthalpy_kj_per_mol": -31}
{"substituent": "benzyl", "molecule": "O=C(CCc1ccccc1)c1ccco1", "product": "COC(O)(CCc1ccccc1)c1ccco1", "reaction_enthalpy_kj_per_mol": -30}
{"substituent": "cyclobutyl", "molecule": "O=C(CC1CCC1)c1ccco1", "product": "COC(O)(CC1CCC1)c1ccco1", "reaction_enthalpy_kj_per_mol": -26}
{"substituent": "H", "molecule": "CC(=O)c1ccco1", "product": "COC(C)(O)c1ccco1", "reaction_enthalpy_kj_per_mol": -25}

### Bond dissociation enthalpy

{"substituent": "mercapto", "molecule": "CC(O)C(=O)OCS", "product": "CC(O)C([O])=O + [CH2]S", "bond_dissociation_enthalpy_kj_per_mol": 357}
{"substituent": "dimethylamino", "molecule": "CC(O)C(=O)OCN(C)C", "product": "CC(O)C([O])=O + [CH2]N(C)C", "bond_dissociation_enthalpy_kj_per_mol": 370}
{"substituent": "nitro", "molecule": "CC(O)C(=O)OC[N+](=O)[O-]", "product": "CC(O)C([O])=O + [CH2][N+](=O)[O-]", "bond_dissociation_enthalpy_kj_per_mol": 373}
{"substituent": "methylsulfonyl", "molecule": "CC(O)C(=O)OCS(C)(=O)=O", "product": "CC(O)C([O])=O + [CH2]S(C)(=O)=O", "bond_dissociation_enthalpy_kj_per_mol": 373}
{"substituent": "H", "molecule": "COC(=O)C(C)O", "product": "[CH3] + CC(O)C([O])=O", "bond_dissociation_enthalpy_kj_per_mol": 377}
{"substituent": "methoxy", "molecule": "COCOC(=O)C(C)O", "product": "[CH2]OC + CC(O)C([O])=O", "bond_dissociation_enthalpy_kj_per_mol": 385}
{"substituent": "methyl", "molecule": "CCOC(=O)C(C)O", "product": "[CH2]C + CC(O)C([O])=O", "bond_dissociation_enthalpy_kj_per_mol": 385}
{"substituent": "hydroxy", "molecule": "CC(O)C(=O)OCO", "product": "CC(O)C([O])=O + [CH2]O", "bond_dissociation_enthalpy_kj_per_mol": 398}